Calculated enthalpies of isomers (isolated molecules, 298.15 K)

**C10H11ClO2S (±3 kJ/mol)**

isomer: relative enthalpy (kJ/mol)
- COc1ccc(COC(=S)CCl)cc1: 106.3
- COCSC(=O)Cc1ccc(Cl)cc1: 49.1
- O=C(COc1ccccc1)SCCCl: 40.7
- O=C(CCO)SCc1ccc(Cl)cc1: 0.0

**C9H15NO (±2 kJ/mol)**

- C#C[C@]1(OCC)CCN1CC: 305.0
- OCCC#C[C@H]1CCCNC1: 186.1
- C1CO[C@H]2C[C@@H]3CNC[C@@]32C1: 123.5
- CCc1conc1C(C)(C)C: 118.1
- CCc1cc(C(C)(C)C)no1: 99.4
- CCc1cc(C(C)(C)C)on1: 97.5
- CC(C)c1coc(C(C)C)n1: 3.4
- CCc1coc(C(C)(C)C)n1: 0.0

**C6H9FO (±0.8 kJ/mol)**

- CC/C=C\C(=O)CF: 9.2
- CC/C=C/C(=O)CF: 0.0

**C4H13NOSSi (±0.8 kJ/mol)**

- C[S@](=O)C[C@H]([SiH3])CN: 2.8
- C[S@](=O)C[C@@H]([SiH3])CN: 0.0

**C9H18O (±0.8 kJ/mol)**

- CC(C)[C@@H]1CC[C@H](O)CC1: 5.9
- CC(C)[C@@H]1CC[C@@H](O)CC1: 0.0

**C17H23O2P (±1.3 kJ/mol)**

- CP(C)/C(=C\c1ccccc1C(=O)O)C1CCCCC1: 9.9
- CP(C)/C(=C/c1ccccc1C(=O)O)C1CCCCC1: 0.0

**C9H6F3N3O (±3 kJ/mol)**

- ONc1ccc(C(F)(F)F)c2cnncc12: 327.4
- ONc1ccc2nc(C(F)(F)F)ncc2c1: 232.9
- N#CNC(=O)Nc1ccc(C(F)(F)F)cc1: 64.2
- NC(=O)c1ccc2nc(C(F)(F)F)[nH]c2c1: 0.0

**C7H12S (±0.8 kJ/mol)**

- CC(C)/C=C\C=C/S: 5.3
- CC(C)/C=C\C=C\S: 4.9
- CC(C)/C=C/C=C/S: 0.1
- CC(C)/C=C/C=C\S: 0.0